Distorted molecules, calculated positions (Å) and forces (eV/Å, ±0.009). Atoms in the order of the SMILES, hydrogens last

NC(=O)[C@@H]1CC[C@@H]([C@@H]2CO2)C1

Energy above the relaxed shape: 4.630 eV

atom x y z Fx Fy Fz
N1 1.957 1.828 2.397 0.376 3.782 -0.092
C2 1.583 0.739 1.840 -3.628 -5.486 -2.273
O3 1.777 -0.460 2.317 -0.202 4.654 -1.877
C4 0.553 1.058 0.631 0.511 -6.218 3.781
C5 -0.877 0.835 1.203 -1.706 4.421 2.038
C6 -1.584 0.171 0.118 -4.160 -1.485 -1.157
C7 -0.585 -0.853 -0.364 -2.768 3.999 -6.254
C8 -1.179 -1.491 -1.680 6.183 1.203 -2.530
C9 0.005 -1.959 -2.853 -3.716 2.825 2.444
O10 -1.017 -0.675 -2.903 0.484 -3.367 1.407
C11 0.645 -0.053 -0.393 3.336 -0.628 -4.554
H12 1.786 2.821 2.037 0.625 -2.548 0.938
H13 2.561 1.533 3.091 1.739 0.908 2.318
H14 0.730 1.962 0.272 0.544 4.024 -1.545
H15 -1.391 1.898 1.376 1.099 -1.887 -0.222
H16 -1.076 0.353 2.198 1.171 0.041 -1.000
H17 -1.829 0.829 -0.743 0.203 -0.041 0.606
H18 -2.661 -0.334 0.425 2.648 1.201 -0.569
H19 -0.678 -1.547 0.256 0.339 -6.135 5.561
H20 -1.950 -2.215 -1.549 -0.877 -0.027 -0.352
H21 1.050 -1.500 -2.695 -1.839 -1.469 -0.561
H22 -0.425 -2.818 -3.458 1.346 1.470 0.458
H23 1.593 -0.684 -0.373 -1.152 0.738 0.748
H24 0.755 0.296 -1.555 -0.558 0.027 2.686

C/C(=N\O)c1ccc(C)cc1

Energy above the relaxed shape: 5.642 eV

atom x y z Fx Fy Fz
C1 -1.707 -0.540 2.533 -0.662 -5.308 -3.091
C2 -0.402 -0.776 1.766 1.546 -3.873 7.589
N3 0.611 -1.431 2.425 -0.313 1.303 -3.447
O4 0.353 -1.879 3.645 -15.051 8.689 -5.944
C5 -0.073 -0.419 0.495 -4.392 6.965 -1.966
C6 0.868 -0.775 -0.275 8.229 -6.555 -4.727
C7 1.286 -0.328 -1.590 -3.073 1.211 2.710
C8 0.560 0.769 -2.034 5.033 -1.482 -4.460
C9 1.042 1.365 -3.466 -9.241 -3.435 1.216
C10 -0.324 1.343 -1.234 -3.358 5.448 -1.749
C11 -0.672 0.817 -0.076 -3.124 -1.455 5.104
H12 -1.652 0.219 3.165 0.596 3.060 3.180
H13 -2.021 -1.598 3.135 0.707 3.131 -1.864
H14 -2.416 -0.199 1.762 -0.353 -0.748 0.504
H15 0.917 -2.273 4.028 13.098 -8.178 6.841
H16 1.491 -1.717 -0.022 -1.087 1.460 0.144
H17 2.027 -0.826 -2.150 0.646 -0.416 -0.337
H18 1.158 0.467 -4.038 1.358 0.219 -0.625
H19 1.650 2.083 -3.198 3.619 3.391 0.079
H20 -0.071 1.767 -3.862 3.185 -0.382 0.626
H21 -0.825 2.380 -1.691 1.053 -2.812 1.582
H22 -1.533 1.236 0.575 1.587 -0.234 -1.366